## Calculated heats of reaction (isolated molecules, 298.15 K, ±0.03 eV)

reaction: type; reaction enthalpy (eV); ΔG (eV)
NNC1CNC(Cl)(NO)N1 + Cl = NNC1CNC(NO)N1 + ClCl: reverse of the chlorination of a saturated carbon; 1.609; 1.594
CN(CCl)c1nc(O)co1 + Cl = CN(C)c1nc(O)co1 + ClCl: reverse of the chlorination of a saturated carbon; 1.356; 1.326